Reaction enthalpies from bond strengths, calculated (isolated molecules, 298.15 K, bond dissociation enthalpies in kJ/mol, from a machine-learned potential, ±1.9 kJ/mol)

N#CCC1=CCC1 + hydrogen bromide (Br) → N#CCBr + C1=CCC1
Broken: C-C in N#CCC1=CCC1 402.9, Br-H in hydrogen bromide (Br) 364.7
Formed: C-Br in N#CCBr 242.7, C-H in C1=CCC1 466.6
ΔH = 767.6 - 709.3 = 58.3 kJ/mol